Enthalpies of isomers, calculated (gas phase, 298.15 K, ±0.2 kcal/mol):

C6H10FNO3

isomer	enthalpy above the lowest of these (kcal/mol)
CO/C(CCC(=O)O)=N\CF	3.4
CO/C(CCC(=O)O)=N/CF	0.0

C5H8ClNO

isomer	enthalpy above the lowest of these (kcal/mol)
NC(=O)[C@H]1C[C@H]1CCl	0.2
NC(=O)[C@H]1C[C@@H]1CCl	0.0

C11H11N5OS2

isomer	enthalpy above the lowest of these (kcal/mol)
CO/C(=N\c1ccnnc1)[C@H]1CSc2nnsc2C1	4.6
CO/C(=N/c1ccnnc1)[C@H]1CSc2nnsc2C1	0.0

C11H13NOS

isomer	enthalpy above the lowest of these (kcal/mol)
Cc1ccc(/C=C\C=N/[S@](C)=O)cc1	8.2
Cc1ccc(/C=C/C=N\[S@](C)=O)cc1	4.1
Cc1ccc(/C=C\C=N\[S@](C)=O)cc1	3.1
Cc1ccc(/C=C/C=N/[S@](C)=O)cc1	0.0

C9H15NO2S

isomer	enthalpy above the lowest of these (kcal/mol)
C#C[C@H]1CCN[C@@H](S(C)(=O)=O)CC1	0.3
C#C[C@H]1CCN[C@H](S(C)(=O)=O)CC1	0.0

C19H17N3OS

isomer	enthalpy above the lowest of these (kcal/mol)
O=C(c1ccccc1)[C@H]1CC[C@H]1C#Cc1nnc2c(n1)CCCS2	2.0
O=C(c1ccccc1)[C@H]1CC[C@@H]1C#Cc1nnc2c(n1)CCCS2	0.0